**Calculated reaction thermochemistry (isolated molecules, 298.15 K, ±0.8 kcal/mol)**

reaction: type | ΔH (kcal/mol) | Gibbs energy of reaction (kcal/mol)
- FC(F)(F)c1cc(S)ccn1 + chlorine, ClCl → FC(F)(F)c1cc(S)c(Cl)cn1 + hydrogen chloride, Cl: chlorination of the aromatic ring | -28.2 | -27.5
- FC(F)(F)c1cc(S)ccn1 + nitric acid, O[N+](=O)[O-] → O=[N+]([O-])c1c(S)ccnc1C(F)(F)F + water, O: nitration of the aromatic ring with nitric acid | -18.7 | -16.9